## Bonds broken and formed (calculated, isolated molecules, 298.15 K, bond dissociation enthalpies in kJ/mol, machine-learned potential, ±1.9 kJ/mol)

CC(C)N(C)C + BrBr -> Br + CN(C)C(C)(C)Br
Broken: H-C in CC(C)N(C)C 383, Br-Br in BrBr 192
Formed: H-Br in Br 365, C-Br in CN(C)C(C)(C)Br 297
ΔH = 575 - 662 = -87 kJ/mol